**Calculated conformers (gas phase, atoms numbered as in the SMILES, hydrogens last, from a machine-learned potential, ±0.004 eV)**

C=C[C@@H](OC(F)(F)F)S/C=C/[C@@H]1CO1

conformer,shape,ΔE (eV)
1,C1-C2-C3-O4 -5°; C2-C3-O4-C5 -112°; C3-O4-C5-F6 177°; C2-C3-S9-C10 164°; C3-S9-C10-C11 136°,0.000
2,C1-C2-C3-O4 -2°; C2-C3-O4-C5 -135°; C3-O4-C5-F6 -179°; C2-C3-S9-C10 -54°; C3-S9-C10-C11 145°,0.009
3,C1-C2-C3-O4 -1°; C2-C3-O4-C5 -138°; C3-O4-C5-F6 -178°; C2-C3-S9-C10 -54°; C3-S9-C10-C11 158°,0.011
4,C1-C2-C3-O4 121°; C2-C3-O4-C5 -132°; C3-O4-C5-F6 -177°; C2-C3-S9-C10 -60°; C3-S9-C10-C11 141°,0.029
5,C1-C2-C3-O4 124°; C2-C3-O4-C5 -100°; C3-O4-C5-F6 -63°; C2-C3-S9-C10 175°; C3-S9-C10-C11 175°,0.048

C=C[C@@H](OC(F)(F)F)S/C=C\[C@@H]1CO1

conformer,shape,ΔE (eV)
1,C1-C2-C3-O4 -2°; C2-C3-O4-C5 -136°; C3-O4-C5-F6 -58°; C2-C3-S9-C10 -57°; C3-S9-C10-C11 -151°,0.000
2,C1-C2-C3-O4 -10°; C2-C3-O4-C5 -103°; C3-O4-C5-F6 -65°; C2-C3-S9-C10 167°; C3-S9-C10-C11 -151°,0.012
3,C1-C2-C3-O4 -3°; C2-C3-O4-C5 -108°; C3-O4-C5-F6 178°; C2-C3-S9-C10 166°; C3-S9-C10-C11 148°,0.037
4,C1-C2-C3-O4 124°; C2-C3-O4-C5 -102°; C3-O4-C5-F6 57°; C2-C3-S9-C10 174°; C3-S9-C10-C11 169°,0.060
5,C1-C2-C3-O4 124°; C2-C3-O4-C5 -100°; C3-O4-C5-F6 -64°; C2-C3-S9-C10 175°; C3-S9-C10-C11 -178°,0.113

C=C[C@@H](CS(C)(=O)=O)N=O

conformer,shape,ΔE (eV)
1,C1-C2-C3-C4 127°; C2-C3-C4-S5 -79°; C3-C4-S5-C6 80°; C2-C3-N9-O10 -114°,0.000
2,C1-C2-C3-C4 128°; C2-C3-C4-S5 -160°; C3-C4-S5-C6 -67°; C2-C3-N9-O10 106°,0.010
3,C1-C2-C3-C4 14°; C2-C3-C4-S5 -90°; C3-C4-S5-C6 -160°; C2-C3-N9-O10 -136°,0.013
4,C1-C2-C3-C4 134°; C2-C3-C4-S5 -70°; C3-C4-S5-C6 -167°; C2-C3-N9-O10 -115°,0.017
5,C1-C2-C3-C4 129°; C2-C3-C4-S5 -158°; C3-C4-S5-C6 -170°; C2-C3-N9-O10 -96°,0.034